**Computed bonds broken and formed (gas phase, 298.15 K, bond dissociation enthalpies in kcal/mol, machine-learned potential, ±0.6 kcal/mol)**

NCc1ccc(Cc2ccccc2)s1 + OO → NCc1ccc(CO)s1 + Oc1ccccc1; broken C-C in NCc1ccc(Cc2ccccc2)s1 87.5, O-O in OO 50.1; formed C-O in NCc1ccc(CO)s1 78.4, C-O in Oc1ccccc1 111.3; ΔH 137.6 - 189.7 = -52.1 kcal/mol

CC(C)(C)CC(=O)CC(F)(F)F + N → CC(C)(C)CN + O=CCC(F)(F)F; broken C-C in CC(C)(C)CC(=O)CC(F)(F)F 84.3, N-H in N 107.2; formed C-N in CC(C)(C)CN 86.1, C-H in O=CCC(F)(F)F 90.0; ΔH 191.5 - 176.1 = 15.4 kcal/mol